Electron affinities of radicals (calculated, isolated molecules, 298.15 K, machine-learned potential, ±0.6 kcal/mol)

radical: anion; electron affinity (kcal/mol)
C#Cc1cccc(S(=O)(=O)N[CH]S(C)(=O)=O)c1: C#Cc1cccc(S(=O)(=O)N[CH-]S(C)(=O)=O)c1; 58.5
C#Cc1cccc(S(=O)(=O)NCS([CH2])(=O)=O)c1: C#Cc1cccc(S(=O)(=O)NCS([CH2-])(=O)=O)c1; 66.1
[C]#Cc1cccc(S(=O)(=O)NCS(C)(=O)=O)c1: [C-]#Cc1cccc(S(=O)(=O)NCS(C)(=O)=O)c1; 89.9
C#Cc1cccc(S(=O)(=O)[N]CS(C)(=O)=O)c1: C#Cc1cccc(S(=O)(=O)[N-]CS(C)(=O)=O)c1; 93.1